## Computed electron affinities of radicals (isolated molecules, 298.15 K, from a machine-learned potential, ±2 kJ/mol)

radical,anion,electron affinity (kJ/mol)
[C]#CC=CCc1ccc(Cl)cc1,[C-]#CC=CCc1ccc(Cl)cc1,322.1